Calculated enthalpies of isomers (gas phase, 298.15 K, ±0.2 kcal/mol)

C13H13NO

{"isomer": "C=C(CO/C=C\\C)c1ccc(C#N)cc1", "delta_h_relative_to_the_lowest_isomer_listed_kcal_per_mol": 0.0}
{"isomer": "C=C(CO/C=C/C)c1ccc(C#N)cc1", "delta_h_relative_to_the_lowest_isomer_listed_kcal_per_mol": 0.2}

C6H7NO

{"isomer": "CC(=O)/C=C/CC#N", "delta_h_relative_to_the_lowest_isomer_listed_kcal_per_mol": 0.0}
{"isomer": "C/N=C/c1ccco1", "delta_h_relative_to_the_lowest_isomer_listed_kcal_per_mol": 10.1}
{"isomer": "C=NCc1ccco1", "delta_h_relative_to_the_lowest_isomer_listed_kcal_per_mol": 16.6}
{"isomer": "C#CC/C=C/C(N)=O", "delta_h_relative_to_the_lowest_isomer_listed_kcal_per_mol": 21.0}
{"isomer": "C#CC/N=C/C(C)=O", "delta_h_relative_to_the_lowest_isomer_listed_kcal_per_mol": 40.9}
{"isomer": "CC#CC/N=C/C=O", "delta_h_relative_to_the_lowest_isomer_listed_kcal_per_mol": 44.1}
{"isomer": "C#CC/C=N/CC=O", "delta_h_relative_to_the_lowest_isomer_listed_kcal_per_mol": 46.2}
{"isomer": "C#CC/N=C/[C@@H]1CO1", "delta_h_relative_to_the_lowest_isomer_listed_kcal_per_mol": 69.4}

C7H12O3

{"isomer": "COC/C=C/OCC(C)=O", "delta_h_relative_to_the_lowest_isomer_listed_kcal_per_mol": 0.0}
{"isomer": "COC/C=C\\OCC(C)=O", "delta_h_relative_to_the_lowest_isomer_listed_kcal_per_mol": 1.3}

C9H17N3O

{"isomer": "C=C[C@@H](N/C=C\\N(C)C)NC(C)=O", "delta_h_relative_to_the_lowest_isomer_listed_kcal_per_mol": 0.0}
{"isomer": "C=C[C@@H](N/C=C/N(C)C)NC(C)=O", "delta_h_relative_to_the_lowest_isomer_listed_kcal_per_mol": 0.6}